Calculated proton affinities of CC(=O)NCCON=O (gas phase, 298.15 K, ±2 kJ/mol)

{"ion_formed": "CC(=[OH+])NCCON=O", "atom": "O", "proton_affinity_kj_per_mol": 888.0}